Reaction energies, calculated (gas phase, 298.15 K, machine-learned potential, ±0.6 kcal/mol)

reaction: type | ΔH (kcal/mol)
ClC1Cc2nnsc2C1 + Cl (hydrogen chloride) ⇌ C1Cc2nnsc2C1 + ClCl (chlorine): reverse of the chlorination of a saturated carbon | 29.3
ClC1CCc2snnc21 + Cl (hydrogen chloride) ⇌ C1Cc2nnsc2C1 + ClCl (chlorine): reverse of the chlorination of a saturated carbon | 29.0
ClC1Cc2nnsc2CN1 + Cl (hydrogen chloride) ⇌ C1Cc2nnsc2CN1 + ClCl (chlorine): reverse of the chlorination of a saturated carbon | 34.7
ClC1NCCc2nnsc21 + Cl (hydrogen chloride) ⇌ C1Cc2nnsc2CN1 + ClCl (chlorine): reverse of the chlorination of a saturated carbon | 33.6
ClC1Cc2nonc2C1 + Cl (hydrogen chloride) ⇌ C1Cc2nonc2C1 + ClCl (chlorine): reverse of the chlorination of a saturated carbon | 28.7
ClC1CCc2nonc21 + Cl (hydrogen chloride) ⇌ C1Cc2nonc2C1 + ClCl (chlorine): reverse of the chlorination of a saturated carbon | 27.1
ClC1CSc2nsnc21 + Cl (hydrogen chloride) ⇌ C1Cc2nsnc2S1 + ClCl (chlorine): reverse of the chlorination of a saturated carbon | 26.9
ClC1Cc2nsnc2S1 + Cl (hydrogen chloride) ⇌ C1Cc2nsnc2S1 + ClCl (chlorine): reverse of the chlorination of a saturated carbon | 27.7
O=S1CCc2nsnc21 + O (water) ⇌ C1Cc2nsnc2S1 + OO (hydrogen peroxide): reverse of the oxidation of the sulfur atom with hydrogen peroxide | 44.5
ClC1Cc2snnc2CN1 + Cl (hydrogen chloride) ⇌ C1Cc2snnc2CN1 + ClCl (chlorine): reverse of the chlorination of a saturated carbon | 34.9
ClC1CNCc2nnsc21 + Cl (hydrogen chloride) ⇌ C1Cc2snnc2CN1 + ClCl (chlorine): reverse of the chlorination of a saturated carbon | 29.1
ClC1NC2CCC2CO1 + Cl (hydrogen chloride) ⇌ C1NC2CCC2CO1 + ClCl (chlorine): reverse of the chlorination of a saturated carbon | 35.5
ClC1CC2NCOCC12 + Cl (hydrogen chloride) ⇌ C1NC2CCC2CO1 + ClCl (chlorine): reverse of the chlorination of a saturated carbon | 31.9
C1CCNCOCC1 ⇌ C1NC2CCC2CO1 + [H][H] (hydrogen): reverse of the opening of the four-membered ring with hydrogen | 27.6
CCC1CNCOC1 ⇌ C1NC2CCC2CO1 + [H][H] (hydrogen): reverse of the opening of the four-membered ring with hydrogen | 33.8
ClC1NC2CCC2CS1 + Cl (hydrogen chloride) ⇌ C1NC2CCC2CS1 + ClCl (chlorine): reverse of the chlorination of a saturated carbon | 30.7
O=S1CNC2CCC2C1 + O (water) ⇌ C1NC2CCC2CS1 + OO (hydrogen peroxide): reverse of the oxidation of the sulfur atom with hydrogen peroxide | 52.6
C1CCNCSCC1 ⇌ C1NC2CCC2CS1 + [H][H] (hydrogen): reverse of the opening of the four-membered ring with hydrogen | 24.2
CC1CSCNC1C ⇌ C1NC2CCC2CS1 + [H][H] (hydrogen): reverse of the opening of the four-membered ring with hydrogen | 35.4
CC1NCOC1C ⇌ C1NC2CCC2O1 + [H][H] (hydrogen): reverse of the opening of the four-membered ring with hydrogen | 35.1
C1CCOCNC1 ⇌ C1NC2CCC2O1 + [H][H] (hydrogen): reverse of the opening of the four-membered ring with hydrogen | 28.9
ClC12CCC1OCN2 + Cl (hydrogen chloride) ⇌ C1NC2CCC2O1 + ClCl (chlorine): reverse of the chlorination of a saturated carbon | 31.4
ClC12CCC1NCO2 + Cl (hydrogen chloride) ⇌ C1NC2CCC2O1 + ClCl (chlorine): reverse of the chlorination of a saturated carbon | 33.5